## Bonds broken and formed, computed (isolated molecules, 298.15 K, bond dissociation enthalpies in kJ/mol, from a machine-learned potential, ±2 kJ/mol)

CC(=O)CCCCCN + CCl (chloromethane) → CCN (ethylamine) + CC(=O)CCCCCl: ΔH -5 kJ/mol
  broken: C-C in CC(=O)CCCCCN 345, C-Cl in CCl (chloromethane) 350
  formed: C-C in CCN (ethylamine) 345, C-Cl in CC(=O)CCCCCl 355

C#Cc1cscc1N + O (water) → NO (hydroxylamine) + C#Cc1ccsc1: ΔH 190 kJ/mol
  broken: N-C in C#Cc1cscc1N 448, O-H in O (water) 496
  formed: N-O in NO (hydroxylamine) 266, C-H in C#Cc1ccsc1 488